## Conformers of CC(=O)N(O)[C@H]1C[N@]1C(F)F (calculated, gas phase, atoms numbered as in the SMILES, hydrogens last, machine-learned potential, ±0.4 kJ/mol)

{"conformer": "1", "shape": "C1-C2-N4-O5 19°; C2-N4-O5-H15 95°; C2-N4-C6-C7 -177°; C7-N8-C9-F10 -32°", "energy_above_the_lowest_kj_per_mol": 0.0}
{"conformer": "2", "shape": "C1-C2-N4-O5 171°; C2-N4-O5-H15 7°; C2-N4-C6-C7 -149°; C7-N8-C9-F10 -36°; hydrogen bond O5-H···O3 1.88 Å", "energy_above_the_lowest_kj_per_mol": 0.2}
{"conformer": "3", "shape": "C1-C2-N4-O5 171°; C2-N4-O5-H15 6°; C2-N4-C6-C7 -145°; C7-N8-C9-F10 -32°; hydrogen bond O5-H···O3 1.89 Å", "energy_above_the_lowest_kj_per_mol": 2.5}
{"conformer": "4", "shape": "C1-C2-N4-O5 -171°; C2-N4-O5-H15 -7°; C2-N4-C6-C7 77°; C7-N8-C9-F10 -31°; hydrogen bond O5-H···O3 1.88 Å", "energy_above_the_lowest_kj_per_mol": 3.4}
{"conformer": "5", "shape": "C1-C2-N4-O5 25°; C2-N4-O5-H15 -133°; C2-N4-C6-C7 86°; C7-N8-C9-F10 89°", "energy_above_the_lowest_kj_per_mol": 3.8}